Bonds broken and formed, calculated (isolated molecules, 298.15 K, bond dissociation enthalpies in kcal/mol, ±0.5 kcal/mol)

C=COC(=O)CC1CO1 + ClCl (chlorine) → C=COC(=O)CC1(Cl)CO1 + Cl (hydrogen chloride)
Broken: C-H in C=COC(=O)CC1CO1 103.8, Cl-Cl in ClCl (chlorine) 57.8
Formed: C-Cl in C=COC(=O)CC1(Cl)CO1 89.1, H-Cl in Cl (hydrogen chloride) 103.0
ΔH = 161.6 - 192.1 = -30.5 kcal/mol